## Bonds broken and formed, calculated (isolated molecules, 298.15 K, bond dissociation enthalpies in kJ/mol, ±2 kJ/mol)

COCC=CCP(C)(C)=O + BrBr (bromine) → CP(C)(=O)CC=CBr + COCBr; broken C-C in COCC=CCP(C)(C)=O 408, Br-Br in BrBr (bromine) 192; formed C-Br in CP(C)(=O)CC=CBr 343, C-Br in COCBr 290; ΔH 600 - 633 = -33 kJ/mol